## Conformers (computed, gas phase, atoms numbered as in the SMILES, hydrogens last, ±0.1 kcal/mol)

### CN(C)[C@@H]1C[C@H]2CCCOCC[C@@H]2[C@@H](C(=O)Nc2cncnc2)C1

conformer  shape                                                                                                                                                                    relative energy (kcal/mol)
1          C1-N2-C4-C5 -176°; C13-C14-C15-O16 42°; C14-C15-N17-C18 -176°; C15-N17-C18-C19 -176°; N2 on C4 axial; C7 on C6 equatorial; C12 on C13 equatorial; C15 on C14 equatorial  0.00
2          C1-N2-C4-C5 -175°; C13-C14-C15-O16 48°; C14-C15-N17-C18 -179°; C15-N17-C18-C19 -176°; N2 on C4 axial; C7 on C6 equatorial; C12 on C13 equatorial; C15 on C14 equatorial  0.02
3          C1-N2-C4-C5 -175°; C13-C14-C15-O16 31°; C14-C15-N17-C18 -3°; C15-N17-C18-C19 -114°; N2 on C4 axial; C7 on C6 equatorial; C12 on C13 equatorial; C15 on C14 equatorial    1.99
4          C1-N2-C4-C5 -161°; C13-C14-C15-O16 42°; C14-C15-N17-C18 10°; C15-N17-C18-C19 143°; N2 on C4 axial; C7 on C6 equatorial; C12 on C13 equatorial; C15 on C14 equatorial     3.33
5          C1-N2-C4-C5 64°; C13-C14-C15-O16 37°; C14-C15-N17-C18 -173°; C15-N17-C18-C19 172°                                                                                        4.78

### COC(=O)CCCCCN(C)C

conformer  shape                                                                                     relative energy (kcal/mol)
1          C1-O2-C3-O4 -1°; O2-C3-C5-C6 170°; C3-C5-C6-C7 179°; C5-C6-C7-C8 -178°; C6-C7-C8-C9 -59°  0.00
2          C1-O2-C3-O4 0°; O2-C3-C5-C6 178°; C3-C5-C6-C7 179°; C5-C6-C7-C8 180°; C6-C7-C8-C9 180°    0.47
3          C1-O2-C3-O4 1°; O2-C3-C5-C6 70°; C3-C5-C6-C7 54°; C5-C6-C7-C8 60°; C6-C7-C8-C9 175°       0.48
4          C1-O2-C3-O4 1°; O2-C3-C5-C6 83°; C3-C5-C6-C7 178°; C5-C6-C7-C8 -180°; C6-C7-C8-C9 177°    0.61
5          C1-O2-C3-O4 0°; O2-C3-C5-C6 174°; C3-C5-C6-C7 -176°; C5-C6-C7-C8 -65°; C6-C7-C8-C9 -179°  0.76

### CC(=O)C/C=C(/C)CCO

conformer  shape                                                                                                                         relative energy (kcal/mol)
1          C1-C2-C4-C5 -158°; C2-C4-C5-C6 -111°; C5-C6-C8-C9 91°; C6-C8-C9-O10 -69°; C8-C9-O10-H24 67°; hydrogen bond O10-H···O3 2.07 Å  0.00
2          C1-C2-C4-C5 -75°; C2-C4-C5-C6 -79°; C5-C6-C8-C9 116°; C6-C8-C9-O10 -56°; C8-C9-O10-H24 -55°; hydrogen bond O10-H···O3 2.08 Å  0.90
3          C1-C2-C4-C5 159°; C2-C4-C5-C6 97°; C5-C6-C8-C9 -70°; C6-C8-C9-O10 -42°; C8-C9-O10-H24 82°; hydrogen bond O10-H···O3 2.11 Å    1.95
4          C1-C2-C4-C5 -73°; C2-C4-C5-C6 -85°; C5-C6-C8-C9 -99°; C6-C8-C9-O10 61°; C8-C9-O10-H24 -54°                                    2.77

### CC(=O)C/C=C(\C)CCO

conformer  shape                                                                                                                      relative energy (kcal/mol)
1          C1-C2-C4-C5 171°; C2-C4-C5-C6 80°; C5-C6-C8-C9 96°; C6-C8-C9-O10 -60°; C8-C9-O10-H24 61°; hydrogen bond O10-H···O3 2.17 Å  0.00
2          C1-C2-C4-C5 -79°; C2-C4-C5-C6 106°; C5-C6-C8-C9 -99°; C6-C8-C9-O10 63°; C8-C9-O10-H24 -48°                                 2.14
3          C1-C2-C4-C5 50°; C2-C4-C5-C6 68°; C5-C6-C8-C9 116°; C6-C8-C9-O10 -59°; C8-C9-O10-H24 -177°                                 2.74
4          C1-C2-C4-C5 81°; C2-C4-C5-C6 -110°; C5-C6-C8-C9 124°; C6-C8-C9-O10 -52°; C8-C9-O10-H24 -48°                                3.34
5          C1-C2-C4-C5 81°; C2-C4-C5-C6 -105°; C5-C6-C8-C9 17°; C6-C8-C9-O10 65°; C8-C9-O10-H24 -55°                                  3.36

### CC[C@@H]1S[C@@H]1NC(C)=O

conformer  shape                                                   relative energy (kcal/mol)
1          C1-C2-C3-S4 164°; S4-C5-N6-C7 -177°; C5-N6-C7-C8 -176°  0.00
2          C1-C2-C3-S4 -77°; S4-C5-N6-C7 -157°; C5-N6-C7-C8 180°   0.12
3          C1-C2-C3-S4 -77°; S4-C5-N6-C7 137°; C5-N6-C7-C8 -171°   0.32
4          C1-C2-C3-S4 -81°; S4-C5-N6-C7 87°; C5-N6-C7-C8 10°      1.45
5          C1-C2-C3-S4 162°; S4-C5-N6-C7 86°; C5-N6-C7-C8 11°      1.74

### CC(=O)Nc1onnc1C(=O)c1ccccc1

conformer  shape                                                                                                        relative energy (kcal/mol)
1          C1-C2-N4-C5 -180°; C2-N4-C5-O6 0°; N8-C9-C10-O11 -177°; C9-C10-C12-C13 17°; hydrogen bond N4-H···O11 1.92 Å  0.00
2          C1-C2-N4-C5 -179°; C2-N4-C5-O6 141°; N8-C9-C10-O11 143°; C9-C10-C12-C13 163°                                 6.81
3          C1-C2-N4-C5 -8°; C2-N4-C5-O6 144°; N8-C9-C10-O11 156°; C9-C10-C12-C13 159°                                   7.16